Conformers of C#C/C(=N/[C@H]1CCNO1)c1cc([Si](C)(C)C)c([N+](=O)[O-])cc1C, computed (isolated molecules, atoms numbered as in the SMILES, hydrogens last, from a machine-learned potential, ±0.4 kJ/mol)

conformer: shape | relative energy (kJ/mol)
- 1: C3-N4-C5-C6 154°; C2-C3-C10-C11 -115°; C11-C12-Si13-C14 5°; C12-C17-N18-O19 172° | 0.0
- 2: C3-N4-C5-C6 179°; C2-C3-C10-C11 98°; C11-C12-Si13-C14 110°; C12-C17-N18-O19 -170° | 2.3
- 3: C3-N4-C5-C6 -114°; C2-C3-C10-C11 -79°; C11-C12-Si13-C14 -116°; C12-C17-N18-O19 3° | 3.9